Enthalpies of isomers, computed (gas phase, 298.15 K)

**C13H12ClN3O2 (±0.8 kcal/mol)**

| isomer | enthalpy above the lowest of these (kcal/mol) |
| --- | --- |
| CCOc1cc(NC(=O)c2cccnc2)cc(Cl)n1 | 0.0 |
| O=[N+]([O-])[C@@H](CCc1cccnc1)c1ccncc1Cl | 70.9 |

**C12H12O2 (±0.2 kcal/mol)**

| isomer | enthalpy above the lowest of these (kcal/mol) |
| --- | --- |
| C=C/C=C(\C)C(=O)Oc1ccccc1 | 0.0 |
| C=C/C=C(/C)C(=O)Oc1ccccc1 | 1.5 |